## Enthalpies of isomers, computed (isolated molecules, 298.15 K)

### C6H10N2O2 (±0.009 eV)

| isomer | ΔH relative to the lowest isomer listed (eV) |
| --- | --- |
| NC(=O)C/C=C\CC(N)=O | 0.002 |
| NC(=O)C/C=C/CC(N)=O | 0.000 |

### C10H18N2O4 (±0.011 eV)

| isomer | ΔH relative to the lowest isomer listed (eV) |
| --- | --- |
| CCOCO[C@H]1C[C@@H](N)[C@]1(/C=N/O)C(C)=O | 0.027 |
| CCOCO[C@H]1C[C@H](N)[C@@]1(/C=N/O)C(C)=O | 0.027 |
| CCOCO[C@H]1C[C@H](N)[C@]1(/C=N\O)C(C)=O | 0.006 |
| CCOCO[C@H]1C[C@H](N)[C@@]1(/C=N\O)C(C)=O | 0.000 |

### C6H12N2O4S2 (±0.03 eV)

| isomer | ΔH relative to the lowest isomer listed (eV) |
| --- | --- |
| C[C@H]1[C@@H](S(N)(=O)=O)CSC[C@H]1[N+](=O)[O-] | 0.828 |
| NS(=O)(=O)CS(=O)(=O)[C@H]1CN[C@H]2C[C@@H]12 | 0.000 |

### C9H14N2OS (±0.01 eV)

| isomer | ΔH relative to the lowest isomer listed (eV) |
| --- | --- |
| C#C[C@H]1N[C@H](N)S[C@H](C)[C@]1(C)C=O | 0.000 |
| C#C[C@H]1N[C@H](N)S[C@H](C)[C@@]1(C)C=O | 0.040 |
| C#C[C@H]1N[C@H](N)S[C@@H](C)[C@]1(C)C=O | 0.087 |
| C#C[C@H]1N[C@@H](N)S[C@H](C)[C@]1(C)C=O | 0.140 |

### C14H17N3O3 (±0.04 eV)

| isomer | ΔH relative to the lowest isomer listed (eV) |
| --- | --- |
| CCOc1nc[nH]c1NC(=O)[C@]1(C)CCc2ccoc21 | 1.001 |
| CC(=O)c1cc(C=O)c(NC(=O)[C@H]2CCCCN2)cn1 | 0.000 |
| C=Cc1ccc(C)cc1[C@H](CCO)Oc1noc(N)n1 | 1.907 |

### C5H8F2S (±0.008 eV)

| isomer | ΔH relative to the lowest isomer listed (eV) |
| --- | --- |
| CS/C=C/CC(F)F | 0.033 |
| CS/C=C\CC(F)F | 0.000 |

### C14H23NO (±0.03 eV)

| isomer | ΔH relative to the lowest isomer listed (eV) |
| --- | --- |
| CC(C)C[C@H]1C[C@H](C)CCCc2oncc21 | 1.922 |
| COc1ccc([C@H](CN)CC(C)(C)C)cc1 | 1.170 |
| C(=C/[C@H]1NCCC[C@@H]2CCC[C@@H]21)/C1COC1 | 2.922 |
| COCC(C)(C)c1cccc(C(C)(C)C)n1 | 0.994 |
| CC(=O)N[C@H]1C[C@H]2CCC[C@H]2[C@H]2CCC[C@@H]21 | 0.000 |
| C=C[C@H]1N[C@H]2CC[C@H](OC3CC3)[C@@]12C(C)C | 3.538 |
| O[C@@H]1CCC[C@@H](C#CN2CCCC2)CCC1 | 3.328 |
| OC[C@H]1CCC[C@H](C#C[C@H]2CCCCN2)C1 | 2.607 |

### C12H17N3O2 (±0.012 eV)

| isomer | ΔH relative to the lowest isomer listed (eV) |
| --- | --- |
| O=C(OC[C@]12CCCC[C@H]1CC2)c1nc[nH]n1 | 0.000 |
| O=C(OC[C@]12CCCC[C@@H]1CC2)c1nc[nH]n1 | 0.434 |